# Reaction enthalpies from bond strengths (calculated, gas phase, 298.15 K, bond dissociation enthalpies in kJ/mol, ±2 kJ/mol)

CC(=O)OCC=CC(C)(C)C + ammonia (N) -> CC(=O)OCC=CN + isobutane (CC(C)C); broken C-C in CC(=O)OCC=CC(C)(C)C 413.0, N-H in ammonia (N) 448.6; formed C-N in CC(=O)OCC=CN 443.7, C-H in isobutane (CC(C)C) 404.9; ΔH 861.6 - 848.6 = 13.0 kJ/mol